Tautomeric equilibria (calculated, isolated molecules, 298.15 K, ±0.4 kcal/mol):

tautomer A,tautomer B,ΔH (A to B) (kcal/mol),ΔG (A to B) (kcal/mol),B at equilibrium (%)
CC(=O)CC=C(O)CBr,CC(=O)CCC(=O)CBr,-8.6,-9.5,>99
C=C(O)CCC(=O)CBr,CC(=O)CCC(=O)CBr,-13.1,-14.3,>99
C=C(O)CC=C(O)CBr,CC(=O)CCC(=O)CBr,-21.4,-22.6,>99
CC(O)=CCC(=O)CBr,CC(=O)CCC(=O)CBr,-10.3,-11.3,>99